**Bond dissociation enthalpies, computed (gas phase, 298.15 K, ±0.6 kcal/mol)**

**CS(=O)(=O)C1CCC(S)CC1**

| bond | radicals formed | bond dissociation enthalpy (kcal/mol) |
| --- | --- | --- |
| C-S | [CH3] + O=[S](=O)C1CCC(S)CC1 | 71.2 |
| C-S | C[S](=O)=O + SC1CC[CH]CC1 | 71.9 |
| C-S | CS(=O)(=O)C1CC[CH]CC1 + [SH] | 74.8 |
| S-H | CS(=O)(=O)C1CCC([S])CC1 + [H] | 87.8 |
| C-H | CS(=O)(=O)C1CC[C](S)CC1 + [H] | 93.4 |
| C-H | CS(=O)(=O)[C]1CCC(S)CC1 + [H] | 97.8 |
| C-H | CS(=O)(=O)C1C[CH]C(S)CC1 + [H] | 98.8 |
| C-H | CS(=O)(=O)C1[CH]CC(S)CC1 + [H] | 99.7 |
| C-H | [CH2]S(=O)(=O)C1CCC(S)CC1 + [H] | 104.5 |

**CC(=O)OCOC(=O)NCc1ccccc1**

| bond | radicals formed | bond dissociation enthalpy (kcal/mol) |
| --- | --- | --- |
| C-H | CC(=O)OCOC(=O)N[CH]c1ccccc1 + [H] | 84.4 |
| C-N | CC(=O)OCOC([NH])=O + [CH2]c1ccccc1 | 84.4 |
| C-O | CC([O])=O + [CH2]OC(=O)NCc1ccccc1 | 89.4 |
| C-O | [CH2]OC(C)=O + [O]C(=O)NCc1ccccc1 | 90.0 |
| C-C | [CH3] + O=[C]OCOC(=O)NCc1ccccc1 | 94.1 |
| C-O | C[C]=O + [O]COC(=O)NCc1ccccc1 | 95.6 |
| C-C | [CH2]NC(=O)OCOC(C)=O + [c]1ccccc1 | 95.7 |
| C-O | CC(=O)OC[O] + O=[C]NCc1ccccc1 | 95.8 |
| C-H | [CH2]C(=O)OCOC(=O)NCc1ccccc1 + [H] | 98.6 |
| C-H | CC(=O)O[CH]OC(=O)NCc1ccccc1 + [H] | 100.3 |
| C-N | CC(=O)OCO[C]=O + [NH]Cc1ccccc1 | 102.3 |
| N-H | CC(=O)OCOC(=O)[N]Cc1ccccc1 + [H] | 108.1 |
| C-H | CC(=O)OCOC(=O)NCc1[c]cccc1 + [H] | 111.6 |
| C-H | CC(=O)OCOC(=O)NCc1cc[c]cc1 + [H] | 112.0 |
| C-H | CC(=O)OCOC(=O)NCc1c[c]ccc1 + [H] | 112.6 |

**[N-]=[N+]=NCCBr**

| bond | radicals formed | bond dissociation enthalpy (kcal/mol) |
| --- | --- | --- |
| C-N | [N]=[N+]=[N-] + [CH2]CBr | 69.1 |
| C-Br | [CH2]CN=[N+]=[N-] + [Br] | 71.0 |
| C-C | [CH2]N=[N+]=[N-] + [CH2]Br | 80.7 |
| C-H | [N-]=[N+]=N[CH]CBr + [H] | 88.3 |
| C-H | [N-]=[N+]=NC[CH]Br + [H] | 99.5 |

**CC(=O)c1cscc1S(C)(=O)=O**

| bond | radicals formed | bond dissociation enthalpy (kcal/mol) |
| --- | --- | --- |
| C-S | CC(=O)c1cscc1[S](=O)=O + [CH3] | 73.2 |
| C-S | CC(=O)c1[c]csc1 + C[S](=O)=O | 82.8 |
| C-C | [CH3] + CS(=O)(=O)c1cscc1[C]=O | 85.9 |
| C-H | [CH2]C(=O)c1cscc1S(C)(=O)=O + [H] | 96.1 |
| C-C | C[C]=O + CS(=O)(=O)c1[c]csc1 | 100.4 |
| C-H | [CH2]S(=O)(=O)c1cscc1C(C)=O + [H] | 104.1 |
| C-H | CC(=O)c1[c]scc1S(C)(=O)=O + [H] | 117.2 |
| C-H | CC(=O)c1cs[c]c1S(C)(=O)=O + [H] | 120.2 |

**C=CC(O)C(O)Cc1ccncc1**

| bond | radicals formed | bond dissociation enthalpy (kcal/mol) |
| --- | --- | --- |
| C-C | C=C[CH]O + O[CH]Cc1ccncc1 | 70.7 |
| C-C | C=CC(O)[CH]O + [CH2]c1ccncc1 | 76.7 |
| C-H | C=C[C](O)C(O)Cc1ccncc1 + [H] | 81.4 |
| C-O | C=C[CH]C(O)Cc1ccncc1 + [OH] | 83.7 |
| C-H | C=CC(O)C(O)[CH]c1ccncc1 + [H] | 90.5 |
| C-H | C=CC(O)[C](O)Cc1ccncc1 + [H] | 93.9 |
| C-C | [CH]=C + O[CH]C(O)Cc1ccncc1 | 97.3 |
| C-O | C=CC(O)[CH]Cc1ccncc1 + [OH] | 98.4 |
| C-C | [CH2]C(O)C(O)C=C + [c]1ccncc1 | 104.3 |
| C-H | C=CC(O)C(O)Cc1c[c]ncc1 + [H] | 106.9 |
| O-H | C=CC([O])C(O)Cc1ccncc1 + [H] | 107.1 |
| O-H | C=CC(O)C([O])Cc1ccncc1 + [H] | 107.9 |
| C-H | C=[C]C(O)C(O)Cc1ccncc1 + [H] | 109.6 |
| C-H | [CH]=CC(O)C(O)Cc1ccncc1 + [H] | 111.6 |
| C-H | C=CC(O)C(O)Cc1[c]cncc1 + [H] | 113.0 |

**C#CCC(=O)OCCc1ccccc1**

| bond | radicals formed | bond dissociation enthalpy (kcal/mol) |
| --- | --- | --- |
| C-C | C#CCC(=O)O[CH2] + [CH2]c1ccccc1 | 78.2 |
| C-C | C#C[CH2] + O=[C]OCCc1ccccc1 | 79.8 |
| C-H | C#C[CH]C(=O)OCCc1ccccc1 + [H] | 85.7 |
| C-H | C#CCC(=O)OC[CH]c1ccccc1 + [H] | 89.1 |
| C-O | C#CCC([O])=O + [CH2]Cc1ccccc1 | 90.7 |
| C-H | C#CCC(=O)O[CH]Cc1ccccc1 + [H] | 98.8 |
| C-O | C#CC[C]=O + [O]CCc1ccccc1 | 100.2 |
| C-C | C#CCC(=O)OC[CH2] + [c]1ccccc1 | 104.0 |
| C-H | C#CCC(=O)OCCc1[c]cccc1 + [H] | 112.5 |
| C-H | C#CCC(=O)OCCc1c[c]ccc1 + [H] | 112.6 |
| C-H | C#CCC(=O)OCCc1cc[c]cc1 + [H] | 113.1 |
| C-C | [C]#C + [CH2]C(=O)OCCc1ccccc1 | 118.7 |
| C-H | [C]#CCC(=O)OCCc1ccccc1 + [H] | 133.6 |

**CC(C)c1cccc2cc(O)[nH]c12**

| bond | radicals formed | bond dissociation enthalpy (kcal/mol) |
| --- | --- | --- |
| O-H | CC(C)c1cccc2cc([O])[nH]c12 + [H] | 68.6 |
| C-C | [CH3] + C[CH]c1cccc2cc(O)[nH]c12 | 75.5 |
| N-H | CC(C)c1cccc2c1[N]C(O)=C2 + [H] | 81.7 |
| C-H | C[C](C)c1cccc2cc(O)[nH]c12 + [H] | 87.2 |
| C-H | [CH2]C(C)c1cccc2cc(O)[nH]c12 + [H] | 100.1 |
| C-C | C[CH]C + Oc1cc2ccc[c]c2[nH]1 | 101.2 |
| C-H | CC(C)c1[c]ccc2cc(O)[nH]c12 + [H] | 112.4 |
| C-H | CC(C)c1c[c]cc2cc(O)[nH]c12 + [H] | 112.7 |
| C-H | CC(C)c1cc[c]c2cc(O)[nH]c12 + [H] | 113.3 |
| C-O | CC(C)c1cccc2c[c][nH]c12 + [OH] | 116.6 |
| C-H | CC(C)c1cccc2[c]c(O)[nH]c12 + [H] | 120.5 |

**FC(F)(F)C=CCC1CCC1**

| bond | radicals formed | bond dissociation enthalpy (kcal/mol) |
| --- | --- | --- |
| C-C | [CH2]C=CC(F)(F)F + [CH]1CCC1 | 77.0 |
| C-H | FC(F)(F)C=C[CH]C1CCC1 + [H] | 85.6 |
| C-H | FC(F)(F)C=CC[C]1CCC1 + [H] | 98.8 |
| C-H | FC(F)(F)C=CCC1C[CH]C1 + [H] | 100.1 |
| C-H | FC(F)(F)C=CCC1[CH]CC1 + [H] | 100.4 |
| C-C | [CH]=CC(F)(F)F + [CH2]C1CCC1 | 102.9 |
| C-H | FC(F)(F)C=[C]CC1CCC1 + [H] | 109.6 |
| C-C | F[C](F)F + [CH]=CCC1CCC1 | 110.4 |
| C-H | FC(F)(F)[C]=CCC1CCC1 + [H] | 113.7 |
| C-F | [F] + F[C](F)C=CCC1CCC1 | 117.0 |